Isomers, calculated (isolated molecules, 298.15 K)

**C5H7NO4 (±0.8 kJ/mol)**

isomer	ΔH relative to the lowest isomer listed (kJ/mol)
N/C(O)=C\C(=O)CC(=O)O	20
N/C(O)=C/C(=O)CC(=O)O	0

**C12H10N4O3S (±1.3 kJ/mol)**

isomer	ΔH relative to the lowest isomer listed (kJ/mol)
COC(=O)c1cccc(C(=O)N/C=C/c2csnn2)n1	19
COC(=O)c1cccc(C(=O)N/C=C\c2csnn2)n1	0

**C12H14F2N4O (±1.2 kJ/mol)**

isomer	ΔH relative to the lowest isomer listed (kJ/mol)
C/C(=N\c1ccc(CN)cc1)NC(=O)[C@]1(F)N[C@@H]1F	6
C/C(=N/c1ccc(CN)cc1)NC(=O)[C@]1(F)N[C@@H]1F	6
C/C(=N\c1ccc(CN)cc1)NC(=O)[C@]1(F)N[C@H]1F	0
C/C(=N/c1ccc(CN)cc1)NC(=O)[C@]1(F)N[C@H]1F	0

**C14H12N2S (±3 kJ/mol)**

isomer	ΔH relative to the lowest isomer listed (kJ/mol)
C=C[C@H](S/C=C/CC#N)c1ccc(C#N)cc1	89
C=C[C@H](CC#N)S/C=C/c1ccc(C#N)cc1	78
C/N=C(\Cc1ccc(C#N)cc1)c1cccs1	0